**Electron affinities of radicals (computed, gas phase, 298.15 K, machine-learned potential, ±2 kJ/mol)**

radical,anion,electron affinity (kJ/mol)
[C]#CC1CCC(=O)C(OC(C)=O)C1,[C-]#CC1CCC(=O)C(OC(C)=O)C1,327.2
C#CC1C[CH]C(=O)C(OC(C)=O)C1,C#CC1C[CH-]C(=O)C(OC(C)=O)C1,202.9
C#CC1CCC(=O)[C](OC(C)=O)C1,C#CC1CCC(=O)[C-](OC(C)=O)C1,188.1
C#CC1CCC(=O)C(OC([CH2])=O)C1,C#CC1CCC(=O)C(OC([CH2-])=O)C1,189.7
[C]#CC1CCC(=O)C(S(C)(=O)=O)C1,[C-]#CC1CCC(=O)C(S(C)(=O)=O)C1,343.1
C#CC1C[CH]C(=O)C(S(C)(=O)=O)C1,C#CC1C[CH-]C(=O)C(S(C)(=O)=O)C1,242.3
C#CC1CCC(=O)[C](S(C)(=O)=O)C1,C#CC1CCC(=O)[C-](S(C)(=O)=O)C1,291.4
C#CC1CCC(=O)C(S([CH2])(=O)=O)C1,C#CC1CCC(=O)C(S([CH2-])(=O)=O)C1,258.7
[C]#CC1CCC(=O)C(S)C1,[C-]#CC1CCC(=O)C(S)C1,331.9
C#CC1C[CH]C(=O)C(S)C1,C#CC1C[CH-]C(=O)C(S)C1,218.1
C#CC1CCC(=O)[C](S)C1,C#CC1CCC(=O)[C-](S)C1,175.2
C#CC1CCC(=O)C([S])C1,C#CC1CCC(=O)C([S-])C1,266.1
[C]#CC1CCC(=O)C(SC)C1,[C-]#CC1CCC(=O)C(SC)C1,322.9
C#CC1C[CH]C(=O)C(SC)C1,C#CC1C[CH-]C(=O)C(SC)C1,202.5
C#CC1CCC(=O)[C](SC)C1,C#CC1CCC(=O)[C-](SC)C1,183.0
[C]#CC1CCC(=O)C([N+](=O)[O-])C1,[C-]#CC1CCC(=O)C([N+](=O)[O-])C1,356.0
C#CC1C[CH]C(=O)C([N+](=O)[O-])C1,C#CC1C[CH-]C(=O)C([N+](=O)[O-])C1,238.0
[C]#CC1CCC(=O)C(c2ccccc2)C1,[C-]#CC1CCC(=O)C(c2ccccc2)C1,325.6
C#CC1C[CH]C(=O)C(c2ccccc2)C1,C#CC1C[CH-]C(=O)C(c2ccccc2)C1,197.5
C#CC1CCC(=O)[C](c2ccccc2)C1,C#CC1CCC(=O)[C-](c2ccccc2)C1,220.7
C=C[C]1CC(Br)CCC1=O,C=C[C-]1CC(Br)CCC1=O,205.9
C=CC1CC(Br)C[CH]C1=O,C=CC1CC(Br)C[CH-]C1=O,208.3
C=C[C]1CC(C#N)CCC1=O,C=C[C-]1CC(C#N)CCC1=O,217.2
C=CC1C[C](C#N)CCC1=O,C=CC1C[C-](C#N)CCC1=O,173.8
C=CC1CC(C#N)C[CH]C1=O,C=CC1CC(C#N)C[CH-]C1=O,214.0